Deprotonation enthalpies (computed, isolated molecules, 298.15 K, from a machine-learned potential, ±2 kJ/mol):

NNc1ccnc(Oc2ccccc2)c1:

ion formed: atom, deprotonation enthalpy (kJ/mol)
- N[N-]c1ccnc(Oc2ccccc2)c1: N, 1455.2
- [NH-]Nc1ccnc(Oc2ccccc2)c1: N, 1540.6

NC1C=C1:

- [NH-]C1C=C1: N, 1623.5